Bonds broken and formed, calculated (gas phase, 298.15 K, bond dissociation enthalpies in kcal/mol, machine-learned potential, ±0.4 kcal/mol)

COC(C)=CSC + [H][H] → C + COC=CSC; broken C-C in COC(C)=CSC 102.2, H-H in [H][H] 104.1; formed C-H in C 104.7, C-H in COC=CSC 107.6; ΔH 206.3 - 212.3 = -6.0 kcal/mol